Reaction energies (calculated, gas phase, 298.15 K, from a machine-learned potential, ±0.6 kcal/mol):

{"reaction": "NC(CCO)CC1CC1 + [H][H] ⇌ CCCCC(N)CCO", "type": "opening of the three-membered ring with hydrogen", "heat_of_reaction_kcal_per_mol": -32.3}
{"reaction": "NC(CCO)CC1CC1 ⇌ NC(CC=O)CC1CC1 + [H][H]", "type": "loss of hydrogen from the alcohol", "heat_of_reaction_kcal_per_mol": 18.5}
{"reaction": "NC(CCO)CC1CC1 + ClCl ⇌ NC(CC(O)Cl)CC1CC1 + Cl", "type": "chlorination of a saturated carbon", "heat_of_reaction_kcal_per_mol": -35.8}
{"reaction": "NC(CCO)CC1CC1 + ClCl ⇌ NC(Cl)(CCO)CC1CC1 + Cl", "type": "chlorination of a saturated carbon", "heat_of_reaction_kcal_per_mol": -34.9}
{"reaction": "NC(CCl)CC(=O)O + ClCl ⇌ NC(CC(=O)O)C(Cl)Cl + Cl", "type": "chlorination of a saturated carbon", "heat_of_reaction_kcal_per_mol": -27.5}
{"reaction": "NC(CCl)CC(=O)O + CO ⇌ COC(=O)CC(N)CCl + O", "type": "esterification with methanol", "heat_of_reaction_kcal_per_mol": -5.0}
{"reaction": "NC(CCl)CC(=O)O + O ⇌ NC(CO)CC(=O)O + Cl", "type": "exchange of chlorine for hydroxyl", "heat_of_reaction_kcal_per_mol": 4.6}
{"reaction": "NC(CCl)CC(=O)O ⇌ CC(N)CCl + O=C=O", "type": "loss of carbon dioxide", "heat_of_reaction_kcal_per_mol": -6.4}
{"reaction": "NC(CCl)CCO ⇌ C=C(N)CCO + Cl", "type": "loss of hydrogen chloride", "heat_of_reaction_kcal_per_mol": 10.5}
{"reaction": "NC(CCl)CCO + C ⇌ CCCl + NCCCO", "type": "exchange of groups with methane", "heat_of_reaction_kcal_per_mol": 6.2}
{"reaction": "NC(CCl)CCO + ClCl ⇌ NC(Cl)(CCl)CCO + Cl", "type": "chlorination of a saturated carbon", "heat_of_reaction_kcal_per_mol": -32.7}
{"reaction": "NC(CCl)CCO ⇌ C=CC(N)CCl + O", "type": "loss of water", "heat_of_reaction_kcal_per_mol": 11.3}
{"reaction": "NC(CF)CBr + C ⇌ CC(N)CBr + CF", "type": "exchange of groups with methane", "heat_of_reaction_kcal_per_mol": 5.0}
{"reaction": "NC(CF)CBr + C ⇌ CCF + NCCBr", "type": "exchange of groups with methane", "heat_of_reaction_kcal_per_mol": 4.7}
{"reaction": "NC(CF)CBr + Cl ⇌ NC(CF)CCl + Br", "type": "exchange of bromine for chlorine", "heat_of_reaction_kcal_per_mol": 2.2}
{"reaction": "NC(CF)CBr ⇌ C=C(N)CF + Br", "type": "loss of hydrogen bromide", "heat_of_reaction_kcal_per_mol": 11.6}
{"reaction": "NC(CF)CC(=O)O ⇌ CC(N)CF + O=C=O", "type": "loss of carbon dioxide", "heat_of_reaction_kcal_per_mol": -6.4}
{"reaction": "NC(CF)CC(=O)O + C ⇌ CCF + NCCC(=O)O", "type": "exchange of groups with methane", "heat_of_reaction_kcal_per_mol": 5.0}
{"reaction": "NC(CF)CC(=O)O + C ⇌ CCC(N)CF + O=CO", "type": "exchange of groups with methane", "heat_of_reaction_kcal_per_mol": 10.5}
{"reaction": "NC(CF)CC(=O)O + ClCl ⇌ NC(CC(=O)O)C(F)Cl + Cl", "type": "chlorination of a saturated carbon", "heat_of_reaction_kcal_per_mol": -31.3}
{"reaction": "NC(CF)CC1CC1 + C ⇌ CCC1CC1 + NCCF", "type": "exchange of groups with methane", "heat_of_reaction_kcal_per_mol": 5.9}
{"reaction": "NC(CF)CC1CC1 + ClCl ⇌ NC(Cl)(CF)CC1CC1 + Cl", "type": "chlorination of a saturated carbon", "heat_of_reaction_kcal_per_mol": -35.0}
{"reaction": "NC(CF)CC1CC1 + C ⇌ CCF + NCCC1CC1", "type": "exchange of groups with methane", "heat_of_reaction_kcal_per_mol": 5.8}
{"reaction": "NC(CF)CC1CC1 + [H][H] ⇌ CC(C)CC(N)CF", "type": "opening of the three-membered ring with hydrogen", "heat_of_reaction_kcal_per_mol": -37.4}
{"reaction": "NC(CO)C(F)(F)F ⇌ C=C(N)C(F)(F)F + O", "type": "loss of water", "heat_of_reaction_kcal_per_mol": 8.3}
{"reaction": "NC(CO)C(F)(F)F ⇌ NC(C=O)C(F)(F)F + [H][H]", "type": "loss of hydrogen from the alcohol", "heat_of_reaction_kcal_per_mol": 22.1}
{"reaction": "NC(CO)C(F)(F)F + C ⇌ CC(F)(F)F + NCCO", "type": "exchange of groups with methane", "heat_of_reaction_kcal_per_mol": 2.7}
{"reaction": "NC(CO)C(F)(F)F + C ⇌ CC(N)CO + FC(F)F", "type": "exchange of groups with methane", "heat_of_reaction_kcal_per_mol": 7.7}
{"reaction": "NC(CO)OC(F)(F)F + C ⇌ CCO + NCOC(F)(F)F", "type": "exchange of groups with methane", "heat_of_reaction_kcal_per_mol": 7.9}
{"reaction": "NC(CO)OC(F)(F)F ⇌ C=C(N)OC(F)(F)F + O", "type": "loss of water", "heat_of_reaction_kcal_per_mol": 11.2}
{"reaction": "NC(CO)OC(F)(F)F + ClCl ⇌ NC(OC(F)(F)F)C(O)Cl + Cl", "type": "chlorination of a saturated carbon", "heat_of_reaction_kcal_per_mol": -32.6}
{"reaction": "NC(CO)OC(F)(F)F + ClCl ⇌ NC(Cl)(CO)OC(F)(F)F + Cl", "type": "chlorination of a saturated carbon", "heat_of_reaction_kcal_per_mol": -26.4}
{"reaction": "NC(CS)C(=O)O + C ⇌ CC(N)C(=O)O + CS", "type": "exchange of groups with methane", "heat_of_reaction_kcal_per_mol": 5.2}
{"reaction": "NC(CS)C(=O)O + ClCl ⇌ NC(Cl)(CS)C(=O)O + Cl", "type": "chlorination of a saturated carbon", "heat_of_reaction_kcal_per_mol": -29.0}
{"reaction": "NC(CS)C(=O)O + CN ⇌ CNC(=O)C(N)CS + O", "type": "condensation of the acid with methylamine", "heat_of_reaction_kcal_per_mol": -9.3}
{"reaction": "NC(CS)C(=O)O + CO ⇌ COC(=O)C(N)CS + O", "type": "esterification with methanol", "heat_of_reaction_kcal_per_mol": -3.7}
{"reaction": "NC(Cl)CC(F)F + C ⇌ CCC(N)Cl + FCF", "type": "exchange of groups with methane", "heat_of_reaction_kcal_per_mol": 8.2}
{"reaction": "NC(Cl)CC(F)F + C ⇌ CCC(F)F + NCCl", "type": "exchange of groups with methane", "heat_of_reaction_kcal_per_mol": 5.2}
{"reaction": "NC(Cl)CC(F)F + ClCl ⇌ NC(Cl)C(Cl)C(F)F + Cl", "type": "chlorination of a saturated carbon", "heat_of_reaction_kcal_per_mol": -23.4}
{"reaction": "NC(Cl)CC(F)F + ClCl ⇌ NC(Cl)(Cl)CC(F)F + Cl", "type": "chlorination of a saturated carbon", "heat_of_reaction_kcal_per_mol": -25.9}
{"reaction": "NC(Cl)CO ⇌ NC(Cl)C=O + [H][H]", "type": "loss of hydrogen from the alcohol", "heat_of_reaction_kcal_per_mol": 21.9}
{"reaction": "NC(Cl)CO + C ⇌ CCO + NCCl", "type": "exchange of groups with methane", "heat_of_reaction_kcal_per_mol": 8.0}
{"reaction": "NC(Cl)CO + O ⇌ NC(O)CO + Cl", "type": "exchange of chlorine for hydroxyl", "heat_of_reaction_kcal_per_mol": 4.7}
{"reaction": "NC(Cl)CO + ClCl ⇌ NC(Cl)(Cl)CO + Cl", "type": "chlorination of a saturated carbon", "heat_of_reaction_kcal_per_mol": -27.6}
{"reaction": "NC(N)CCl ⇌ C=C(N)N + Cl", "type": "loss of hydrogen chloride", "heat_of_reaction_kcal_per_mol": 6.4}
{"reaction": "NC(N)CCl + ClCl ⇌ NC(N)(Cl)CCl + Cl", "type": "chlorination of a saturated carbon", "heat_of_reaction_kcal_per_mol": -34.4}
{"reaction": "NC(N)CCl + C ⇌ CCCl + NCN", "type": "exchange of groups with methane", "heat_of_reaction_kcal_per_mol": 6.8}
{"reaction": "NC(N)CCl + O ⇌ NC(N)CO + Cl", "type": "exchange of chlorine for hydroxyl", "heat_of_reaction_kcal_per_mol": 5.1}